Geometry, computed (gas phase, Å, at the energy minimum):

C#CCCC(=O)C(=O)CCCO, C9H12O3

24
C#CCCC(=O)C(=O)CCCO
O 0.591 1.590 -0.871
C 2.756 0.479 0.509
C 1.471 0.864 1.237
H 3.044 1.280 -0.171
H -2.208 1.927 -0.803
H 3.560 0.349 1.232
C -1.742 -1.474 -0.369
C -1.974 -0.184 -1.132
O -0.555 -1.412 0.415
H 0.212 -1.536 -0.155
H 1.645 1.728 1.881
H -1.706 -2.324 -1.054
C 2.485 -1.782 -0.887
C -1.052 1.211 0.802
H 1.111 0.062 1.880
H -1.135 -0.005 -1.806
H -2.867 -0.291 -1.750
H -2.553 -1.649 0.338
H -3.085 0.934 0.367
C 0.379 1.237 0.268
H 2.414 -2.684 -1.443
C 2.610 -0.758 -0.262
C -2.160 1.017 -0.202
O -1.238 1.420 1.979

Rotational constants (GHz): 1.260, 0.783, 0.612

C#CCCC(=O)C(=O)C[N+](=O)[O-], C7H7NO4

19
C#CCCC(=O)C(=O)C[N+](=O)[O-]
C -1.611 0.942 1.166
C -1.916 1.643 3.719
H -2.035 1.921 4.736
H 2.686 -1.169 -2.408
C -0.153 0.609 0.874
H -1.941 1.750 0.514
O 2.447 0.355 -0.390
C 0.061 0.220 -0.555
C 1.641 -0.926 -2.239
H -2.238 0.082 0.933
C 1.497 -0.096 -0.979
N 0.918 -2.219 -2.061
H 0.199 -0.216 1.498
O 0.668 -2.547 -0.907
H 1.210 -0.438 -3.107
C -1.797 1.328 2.562
O -0.801 0.173 -1.403
H 0.506 1.448 1.103
O 0.660 -2.862 -3.057

Rotational constants (GHz): 2.028, 0.441, 0.409

C#CCCC(=O)C(=O)Cc1ccc(OC)cc1, C14H14O3

31
C#CCCC(=O)C(=O)Cc1ccc(OC)cc1
H -1.796 -0.210 2.355
H -2.214 2.179 1.622
H 4.152 -0.835 2.211
H -1.352 -1.010 -4.082
C 1.491 -0.887 1.904
C -0.155 -1.843 -1.204
C 3.691 -1.750 1.837
C -0.515 -1.213 -2.166
H 2.843 0.331 0.745
H -0.071 -1.876 2.977
C -0.448 1.012 1.213
O 2.354 -1.867 2.284
C 1.836 0.202 1.110
H 3.745 -1.764 0.747
H -2.466 1.159 -3.636
O -0.705 2.244 -1.913
H 4.216 -2.610 2.238
H 0.166 -2.389 -0.351
C 0.861 1.139 0.769
C 0.177 -1.027 2.356
C -1.613 1.467 -1.725
O -3.400 0.941 -0.246
H 1.130 1.972 0.134
H -2.972 -0.032 -2.425
H -0.177 0.226 -3.651
C -0.998 -0.380 -3.268
C -0.778 -0.089 2.008
C -2.297 1.426 -0.347
C -2.131 0.543 -2.801
H -1.058 2.939 0.499
C -1.516 2.002 0.807

Rotational constants (GHz): 0.786, 0.318, 0.275

C#CCCC(=O)C(=O)Cc1ccccc1, C13H12O2

27
C#CCCC(=O)C(=O)Cc1ccccc1
C 0.281 0.711 2.203
C 0.643 -1.887 -0.020
C -0.544 -0.282 -1.479
H 1.064 -1.563 -2.078
C -0.593 2.087 -1.947
C 1.829 -1.062 0.508
C 0.798 -0.537 2.762
C 0.092 0.877 -1.919
O 0.146 -2.729 0.695
H 0.020 -1.298 2.721
C -1.917 2.150 -1.525
H -0.487 2.585 1.186
H -2.364 -1.107 -0.699
H 2.889 -0.372 2.182
C 2.039 -1.025 2.000
C -1.869 -0.211 -1.051
C -2.554 0.998 -1.074
H -0.093 2.978 -2.299
H 2.284 -2.033 2.336
C -0.120 1.713 1.668
H -3.582 1.041 -0.744
H -0.459 -2.421 -1.734
H -2.451 3.090 -1.553
O 2.572 -0.533 -0.287
C 0.191 -1.603 -1.430
H 1.126 0.829 -2.232
H 1.060 -0.395 3.810

Rotational constants (GHz): 0.931, 0.499, 0.439